Bond strengths (computed, gas phase, 298.15 K, machine-learned potential, ±0.02 eV)

CN(C)C[SiH3]:

bond: radicals formed, bond dissociation enthalpy (eV)
- C-H: [CH2]N(C)C[SiH3] + [H], 4.010
- Si-H: CN(C)C[SiH2] + [H], 3.993
- C-H: CN(C)[CH][SiH3] + [H], 3.690
- C-N: [CH3] + C[N]C[SiH3], 3.259
- C-Si: [CH2]N(C)C + [SiH3], 3.236
- C-N: C[N]C + [CH2][SiH3], 3.195

CN(C)[SiH2]CN:

- N-H: CN(C)[SiH2]C[NH] + [H], 4.123
- N-Si: C[N]C + NC[SiH2], 4.081
- C-H: [CH2]N(C)[SiH2]CN + [H], 3.943
- Si-H: CN(C)[SiH]CN + [H], 3.913
- C-N: [CH3] + C[N][SiH2]CN, 3.680
- C-H: CN(C)[SiH2][CH]N + [H], 3.662
- C-N: [CH2][SiH2]N(C)C + [NH2], 3.484
- C-Si: CN(C)[SiH2] + [CH2]N, 3.268

COC(=O)C[SiH2]C(F)(F)F:

- C-F: COC(=O)C[SiH2][C](F)F + [F], 5.194
- C-O: C[O] + O=[C]C[SiH2]C(F)(F)F, 4.376
- C-H: [CH2]OC(=O)C[SiH2]C(F)(F)F + [H], 4.335
- C-H: COC(=O)[CH][SiH2]C(F)(F)F + [H], 4.185
- Si-H: COC(=O)C[SiH]C(F)(F)F + [H], 4.098
- C-C: CO[C]=O + [CH2][SiH2]C(F)(F)F, 3.996
- C-O: [CH3] + [O]C(=O)C[SiH2]C(F)(F)F, 3.859
- C-Si: COC(=O)C[SiH2] + F[C](F)F, 3.821
- C-Si: [CH2]C(=O)OC + FC(F)(F)[SiH2], 3.762

COC(=O)C[SiH2]c1ccccc1:

- C-H: COC(=O)C[SiH2]c1cc[c]cc1 + [H], 4.874
- C-H: COC(=O)C[SiH2]c1c[c]ccc1 + [H], 4.874
- C-H: COC(=O)C[SiH2]c1[c]cccc1 + [H], 4.828
- C-Si: COC(=O)C[SiH2] + [c]1ccccc1, 4.405
- C-O: C[O] + O=[C]C[SiH2]c1ccccc1, 4.364
- C-H: [CH2]OC(=O)C[SiH2]c1ccccc1 + [H], 4.319
- C-H: COC(=O)[CH][SiH2]c1ccccc1 + [H], 4.185
- C-C: CO[C]=O + [CH2][SiH2]c1ccccc1, 4.081
- Si-H: COC(=O)C[SiH]c1ccccc1 + [H], 3.975
- C-O: [CH3] + [O]C(=O)C[SiH2]c1ccccc1, 3.791
- C-Si: [CH2]C(=O)OC + [SiH2]c1ccccc1, 3.678